Geometry, computed (gas phase, Å, at the energy minimum):

34
C11H17F2N3S
H -1.9190 -0.5792 -2.1103
H -1.1691 -2.9332 -1.4273
H 2.4912 -2.2908 -1.0633
H 1.8456 -1.7871 0.4958
C 1.8768 -1.5404 -0.5648
H 1.2209 -0.4214 -2.9089
H 1.2216 -0.1758 2.7712
H 2.3697 -0.5741 -0.6927
H 0.4304 -3.6787 -1.3878
C -0.2281 1.0640 -0.9664
H 1.6124 0.5009 1.1819
C -0.4009 3.4208 3.3691
H -2.2400 1.8452 -1.6757
N 0.3373 3.8401 2.3049
H 0.3719 1.7150 -0.3398
C 0.6402 -1.3157 -2.6869
H 1.1768 -2.1666 -3.1072
H 0.1361 1.1247 -1.9893
C -0.4012 -0.4263 -0.5475
N 0.8532 2.8107 1.6964
N 0.4584 1.7015 2.3597
S -0.5526 -0.5997 1.2727
C -1.7644 1.2356 -0.9134
H -0.9177 4.0958 4.0236
F -2.8521 -0.9408 -0.3880
C -1.8547 -0.2769 -1.0660
H -0.3140 -1.2464 -3.2081
C 0.8270 0.3725 1.9185
C -0.1871 -2.8914 -0.9543
F -0.8195 1.1507 4.2041
H -0.3128 -3.1010 0.1069
C 0.4770 -1.5321 -1.1777
H -2.0948 1.5410 0.0760
C -0.3186 2.0591 3.3946

Structure: CC(C)(C)[C@@]1(SCn2nncc2F)CC[C@@H]1F

34
C11H17F2N3S
C 0.4958 4.5640 2.2379
H -0.1899 -0.6122 -2.9698
C -0.8672 -2.6842 -1.1181
F 2.5687 3.2526 2.3532
N -0.7778 4.1658 1.9669
H -0.5753 -3.7273 -0.9934
H -0.4436 -1.9164 1.5048
C -1.4692 0.2243 -0.3293
H -0.0409 1.0835 -2.4762
C -1.9308 0.1797 -1.7816
N -0.7998 2.8820 1.7497
N 0.4620 2.4216 1.8879
H -2.4614 -0.7419 -2.0014
F -2.1817 -0.5390 0.5784
H -1.4348 1.2361 0.0680
H 1.6349 0.7739 2.2646
C 0.4451 -2.1460 0.9192
C -0.0583 -0.2856 -0.7410
H 0.7562 5.5819 2.4540
C 1.5408 -2.1452 -1.3093
C 1.2778 3.4481 2.1782
H 0.6438 -3.2141 1.0136
H -0.0584 0.4376 1.8566
C 0.8080 1.0456 1.6141
C -0.4434 0.1123 -2.2009
H -2.5119 1.0304 -2.1254
H 1.4511 -1.9453 -2.3773
H 2.3902 -1.5839 -0.9242
H 1.3009 -1.6171 1.3391
C 0.2530 -1.7975 -0.5583
H -1.8083 -2.5338 -0.5952
H -1.0228 -2.5182 -2.1840
S 1.2954 0.7762 -0.1132
H 1.7515 -3.2081 -1.1880

Structure: CC(C)(C)[C@@]1(SCn2nncc2F)CC[C@H]1F

56
C20H33NO2
O 2.2422 0.6443 1.3900
H -0.9337 -0.0063 -2.0516
H -0.3740 4.0571 0.3145
H -3.4798 -4.3996 1.7719
C -1.4934 0.6937 1.0827
H -3.2224 -1.0654 0.4810
H -0.7529 2.3157 -3.1786
H 3.0979 0.6540 -1.9615
C 1.0552 0.3024 -1.2726
N -0.4268 2.1833 -0.7049
C 2.0185 2.0289 1.1964
H 4.1603 -1.1922 -0.6429
C 3.4559 0.1554 0.8391
C -0.9956 1.4093 0.2443
C -0.8356 -1.2967 2.3365
C 0.9413 1.8348 -1.1462
C -1.4964 -3.6341 1.5693
H -0.9082 -1.9859 0.2847
C 0.3615 0.5449 -3.6755
H 0.7392 -0.1261 -0.3242
H 4.1041 0.9850 0.5416
H -4.7104 -2.4170 2.1734
C 3.1979 -0.7754 -0.3332
H -4.0874 -0.2271 1.7404
H 1.3563 0.3004 -4.0538
H -1.8225 3.7217 -0.6463
H 2.9768 2.3194 -0.7188
C -3.6262 -2.2937 2.1907
H 0.0878 -0.7254 2.4359
H 0.2178 -1.2617 -2.4872
C 0.2727 2.0384 -3.4397
H 0.3851 -2.6771 1.2371
O 1.1594 2.4552 -2.4041
C -3.2816 -0.9414 1.5644
H 1.0576 2.2291 1.6681
H -3.3342 -2.3166 3.2446
H 1.8426 3.5560 -0.2736
C -0.7419 3.6043 -0.6111
C 2.5000 -0.1594 -1.5456
H 0.5772 2.6063 -4.3164
C -1.9722 -0.2954 2.0548
C 0.0971 -0.1836 -2.3652
H -0.2979 4.1165 -1.4606
C -3.0080 -3.4727 1.4377
C 2.0036 2.4764 -0.2560
H -1.2601 -3.9610 2.5866
H 2.5948 -1.6118 0.0308
H -2.1795 0.2212 2.9962
C -0.6666 -2.3854 1.2750
H -1.0178 -1.7762 3.3014
H 2.4711 -0.9260 -2.3235
H 2.7855 2.6054 1.7276
H 3.9730 -0.3939 1.6287
H -0.3618 0.2537 -4.4389
H -1.1810 -4.4434 0.9068
H -3.2643 -3.3622 0.3796

Structure: CN(C#CC1CCCCCC1)[C@@]12CCOCCC[C@@H]1CCCO2

16
C5H7NO2S
S 1.1390 -2.2072 0.6466
O -0.0934 1.0830 1.9459
H -0.8338 -3.2129 -0.5536
H 1.4732 2.4673 1.5622
H -1.0248 1.3644 0.0636
H -0.2202 3.1802 1.6149
H 1.0295 0.7666 -1.2260
N -1.2382 -2.5078 -1.1433
O -1.1477 -0.3542 -1.8441
H -2.0273 -2.7055 -1.7289
H 1.9021 0.4386 0.2995
C -0.7220 -1.2665 -1.1556
C 0.4087 2.3195 1.4304
C 0.9394 0.3958 -0.2040
C 0.4685 -1.0275 -0.2380
C -0.0530 1.2662 0.5304

Structure: NC(=O)C(=S)C[C@@H]1CO1

23
C7H13NO2
H -0.9242 0.3657 1.2199
H -1.0706 3.5669 -0.3533
C -1.2709 0.3504 0.1787
O 1.3795 0.7511 -1.9282
H -0.9140 -0.6650 -1.6477
C 1.6683 0.1366 -0.6952
N -0.1719 -3.7904 1.5671
C 0.4246 -2.8304 1.3232
H -1.0143 2.7496 1.2249
O -0.8872 1.5556 -0.4634
C 0.7954 -1.0873 -0.4184
H 2.2155 -1.8074 1.0520
H -2.3637 0.2881 0.2013
H -1.2501 -1.7236 -0.2957
H 1.5642 0.8526 0.1278
C -1.3953 2.6918 0.2014
C -0.7037 -0.8255 -0.5901
H 2.7137 -0.1716 -0.7325
C 1.1460 -1.6057 0.9831
H 1.0663 -1.8616 -1.1394
H 0.5654 1.2478 -1.7886
H -2.4876 2.6671 0.2328
H 0.9144 -0.8549 1.7404

Structure: COCC[C@@H](CO)CC#N

26
C7H11F3N4O
H -0.8762 1.1027 0.8797
C 0.4651 -0.0843 -0.3209
H 0.9111 -1.6543 1.1029
C 1.1139 1.1710 -0.9291
C 1.2913 -0.6718 0.8232
H 1.2817 -0.0389 1.7094
H -0.0945 -0.6916 -2.3359
F 2.7218 1.8240 0.6905
H 2.3263 -0.7963 0.5090
F 2.0175 3.3114 -0.6907
N -1.8072 0.7070 -0.9270
C -1.5662 -0.8666 0.9428
H 0.3907 1.6572 -1.5822
N -2.5608 -2.6204 1.5712
N -2.2424 -1.8650 0.4628
H -0.1939 -1.9913 -1.1391
H -2.6275 1.1832 -0.5780
O -1.4370 -0.9212 2.2601
H 1.3772 -1.4423 -1.7244
C -0.9644 0.2770 0.1768
C 1.6453 2.2287 0.0034
H 1.9665 0.8697 -1.5387
F 0.7431 2.6408 0.9101
H -2.1354 -0.0938 -1.4519
N -2.1209 -2.1198 2.6247
C 0.3750 -1.1152 -1.4488

Structure: CC(C)(CC(F)(F)F)[C@@H](N)c1nnno1